Conformers, computed (isolated molecules, atoms numbered as in the SMILES, hydrogens last, machine-learned potential, ±0.1 kcal/mol)

C#CC[C@@H](Cl)c1ccc(C#N)cc1

| conformer | shape | energy above the lowest (kcal/mol) |
| --- | --- | --- |
| 1 | C2-C3-C4-Cl5 175°; C3-C4-C6-C7 109° | 0.00 |
| 2 | C2-C3-C4-Cl5 64°; C3-C4-C6-C7 -68° | 0.97 |
| 3 | C2-C3-C4-Cl5 -65°; C3-C4-C6-C7 93° | 1.00 |
| 4 | C2-C3-C4-Cl5 -60°; C3-C4-C6-C7 0° | 2.34 |

C#CC[C@@H](N)Cl

| conformer | shape | energy above the lowest (kcal/mol) |
| --- | --- | --- |
| 1 | C2-C3-C4-N5 -55°; C3-C4-N5-H11 57° | 0.00 |
| 2 | C2-C3-C4-N5 66°; C3-C4-N5-H11 58° | 1.13 |
| 3 | C2-C3-C4-N5 172°; C3-C4-N5-H11 -179° | 1.17 |
| 4 | C2-C3-C4-N5 64°; C3-C4-N5-H11 -55° | 3.43 |
| 5 | C2-C3-C4-N5 175°; C3-C4-N5-H11 178° | 5.22 |

12
C#CC[C@@H](N)Cl conformer 1, 0.00 kcal/mol
C -2.3124 0.2135 0.7258
C -1.1407 -0.0388 0.8465
C 0.2817 -0.3531 0.9490
C 1.0655 0.0930 -0.2776
N 0.5196 -0.4448 -1.4629
Cl 1.1433 1.9347 -0.2693
H -3.3452 0.4427 0.6381
H 0.4062 -1.4330 1.0404
H 0.7035 0.1170 1.8349
H 2.1063 -0.1964 -0.1797
H -0.4545 -0.1904 -1.5636
H 1.0269 -0.1445 -2.2816

12
C#CC[C@@H](N)Cl conformer 2, 1.13 kcal/mol
C -2.5447 0.4687 -0.4414
C -1.5468 -0.0522 -0.0136
C -0.3406 -0.7085 0.4843
C 0.9000 -0.2729 -0.2831
N 1.1970 1.0894 -0.0768
Cl 2.2604 -1.4076 0.2404
H -3.4236 0.9336 -0.8127
H -0.4473 -1.7881 0.4019
H -0.1940 -0.4798 1.5416
H 0.7972 -0.4736 -1.3444
H 1.3343 1.3037 0.9009
H 2.0080 1.3874 -0.5972

12
C#CC[C@@H](N)Cl conformer 3, 1.17 kcal/mol
C -0.7747 2.0956 -1.7151
C -0.7606 1.2159 -0.8931
C -0.7266 0.1703 0.1226
C 0.6612 -0.4144 0.3379
N 0.6634 -1.2859 1.4558
Cl 1.1903 -1.2328 -1.2164
H -0.7888 2.8645 -2.4464
H -1.0558 0.5763 1.0796
H -1.4099 -0.6362 -0.1495
H 1.3964 0.3712 0.4783
H 1.5826 -1.6679 1.6240
H 0.0225 -2.0566 1.3222

12
C#CC[C@@H](N)Cl conformer 4, 3.43 kcal/mol
C -1.2538 0.4185 -2.0939
C -0.8191 -0.2381 -1.1814
C -0.2558 -0.9791 -0.0546
C 0.8058 -0.1493 0.6553
N 0.2142 1.0270 1.2314
Cl 1.5150 -1.1359 1.9745
H -1.6476 0.9785 -2.9051
H -1.0364 -1.2240 0.6652
H 0.1912 -1.9081 -0.4040
H 1.6421 0.0397 -0.0190
H -0.2794 1.5393 0.5100
H 0.9237 1.6315 1.6215

C#CCC[C@@H](Cl)C#N

| conformer | shape | energy above the lowest (kcal/mol) |
| --- | --- | --- |
| 1 | C2-C3-C4-C5 59°; C3-C4-C5-Cl6 64° | 0.00 |
| 2 | C2-C3-C4-C5 -61°; C3-C4-C5-Cl6 176° | 0.15 |
| 3 | C2-C3-C4-C5 -179°; C3-C4-C5-Cl6 -63° | 1.02 |
| 4 | C2-C3-C4-C5 -177°; C3-C4-C5-Cl6 178° | 1.39 |
| 5 | C2-C3-C4-C5 177°; C3-C4-C5-Cl6 63° | 1.41 |

14
C#CCC[C@@H](Cl)C#N conformer 1, 0.00 kcal/mol
C -2.4606 -0.5879 1.1099
C -1.7680 0.1675 0.4756
C -0.8768 1.0446 -0.2808
C 0.5948 0.7241 -0.0205
C 0.9494 -0.7130 -0.3783
Cl 0.7505 -1.0084 -2.1320
C 2.3249 -1.0272 0.0016
N 3.4085 -1.2487 0.3381
H -3.0907 -1.2375 1.6652
H -1.0656 2.0812 -0.0036
H -1.0934 0.9502 -1.3448
H 0.8202 0.8612 1.0381
H 1.2308 1.3990 -0.5916
H 0.2758 -1.4050 0.1233

14
C#CCC[C@@H](Cl)C#N conformer 2, 0.15 kcal/mol
C 1.0643 -1.7320 -1.7979
C 0.7315 -1.4312 -0.6793
C 0.2908 -1.0176 0.6521
C -0.8889 -0.0442 0.5870
C -0.5291 1.2331 -0.1615
Cl -1.9588 2.2930 -0.3042
C 0.5437 1.9639 0.5133
N 1.4078 2.4916 1.0714
H 1.3694 -2.0140 -2.7751
H 1.1260 -0.5589 1.1845
H -0.0081 -1.8952 1.2242
H -1.7264 -0.5054 0.0666
H -1.2129 0.2151 1.5938
H -0.2094 1.0016 -1.1750

14
C#CCC[C@@H](Cl)C#N conformer 3, 1.02 kcal/mol
C -2.8951 -0.0111 1.4115
C -1.9693 -0.1199 0.6485
C -0.8191 -0.2419 -0.2424
C 0.4856 -0.0047 0.5151
C 1.7261 -0.0968 -0.3657
Cl 1.9207 -1.7389 -1.0505
C 1.6877 0.8751 -1.4588
N 1.6236 1.6729 -2.2928
H -3.7195 0.0794 2.0739
H -0.9130 0.4780 -1.0574
H -0.8101 -1.2358 -0.6896
H 0.4740 0.9899 0.9634
H 0.5888 -0.7315 1.3193
H 2.6196 0.0854 0.2254

14
C#CCC[C@@H](Cl)C#N conformer 4, 1.39 kcal/mol
C -0.9444 0.5654 3.0446
C -0.3616 0.5504 1.9906
C 0.3240 0.4992 0.7027
C -0.2742 -0.5817 -0.2001
C 0.4792 -0.6864 -1.5199
Cl -0.1999 -1.9997 -2.5205
C 0.4283 0.5661 -2.2746
N 0.3875 1.5838 -2.8215
H -1.4552 0.5893 3.9747
H 1.3846 0.2999 0.8693
H 0.2548 1.4733 0.2160
H -0.2239 -1.5515 0.2917
H -1.3219 -0.3658 -0.4038
H 1.5228 -0.9424 -1.3492